Car cut from zinc sulfide, Zn11S11, calculated

Root-mean-square spreads of the atoms along three axes (Å): as cut 3.8 × 2.5 × 1.9, relaxed 2.8 × 1.8 × 1.6

Energy released: 22.7 eV, ±2%


Elephant cut from germanium, Ge91H76, heated, 1.5 ps at each temperature

| temperature (K) | bonds left from before heating | pieces | outcome |
| --- | --- | --- | --- |
| 300 | 100% | 1 | holds its shape |
| 700 | 100% | 1 | holds its shape |
| 1100 | 100% | 1 | holds its shape |
| 1600 | 100% | 1 | holds its shape |
| 2200 | 98% | 1 | holds its shape |


Fish cut from silver, Ag44

Root-mean-square spreads of the atoms along three axes (Å): as cut 5.7 × 2.3 × 1.5, relaxed 3.9 × 2.1 × 1.9

Energy released: 10.1 eV, error not measured


Wagon cut from cubic boron nitride, B8H30N8, heated, 1.5 ps at each temperature

temperature (K),bonds left from before heating,pieces,outcome
300,100%,1,bends but holds
700,100%,1,bends but holds
1100,100%,1,folds up
1600,100%,1,folds up
2200,87%,5,breaks up

Pieces at the end of 2200 K: B4H13N3, BH5N2 and 3 BH4N

Relaxed (Å):
B (1.98, -2.48, -1.81); B (1.81, -1.97, 0.72); B (1.72, 2.83, -2.35); N (3.00, -2.97, -2.93); N (2.73, -2.45, -0.45); N (2.73, -1.09, 1.70); N (2.65, 0.68, -0.16); N (2.50, 1.47, -2.57); N (2.81, 3.92, -1.99); B (3.80, -4.31, -2.67); B (3.45, -3.79, -0.04); B (3.52, 0.12, 1.06); B (3.47, 0.99, -1.43); B (3.77, 3.59, -0.77); N (4.44, -4.20, -1.23); N (4.44, 2.18, -1.07); H (1.63, -1.33, -2.12); H (1.05, -3.23, -1.78); H (0.92, -1.24, 0.32); H (1.35, -2.89, 1.34); H (1.15, 3.14, -3.37); H (0.98, 2.71, -1.41); H (2.47, -3.11, -3.78); H (3.66, -2.22, -3.15); H (3.47, -1.75, -0.53); H (2.15, -0.78, 2.47); H (3.41, -1.73, 2.11); H (1.94, -0.03, -0.37); H (2.13, 1.50, 0.14); H (1.81, 0.72, -2.69); H (3.00, 1.48, -3.46); H (2.30, 4.76, -1.72); H (3.34, 4.20, -2.81); H (4.68, -4.42, -3.50); H (3.02, -5.23, -2.67); H (4.12, -3.60, 0.96); H (2.64, -4.67, 0.08); H (3.70, 1.01, 1.85); H (4.56, -0.30, 0.61); H (4.09, 0.03, -1.79); H (4.64, 4.42, -0.69); H (3.10, 3.49, 0.22); H (4.80, -5.11, -0.99); H (5.25, -3.59, -1.24); H (4.94, 1.90, -0.23); H (5.16, 2.26, -1.78)